**Calculated tautomers (gas phase, 298.15 K, ±0.6 kcal/mol)**

tautomer A	tautomer B	ΔH (A to B) (kcal/mol)	ΔG (A to B) (kcal/mol)
OC=CN=C(O)c1cccc(CO)c1	O=CCNC(=O)c1cccc(CO)c1	-15.5	-15.9
O=CCN=C(O)c1cccc(CO)c1	O=CCNC(=O)c1cccc(CO)c1	-14.4	-15.1
O=C(NC=CO)c1cccc(CO)c1	O=CCNC(=O)c1cccc(CO)c1	-4.1	-5.1
C#CC1C=C(O)N(CN)C1	C#CC1CC(=O)N(CN)C1	-25.2	-26.2
OCN1CC(O)C=C1O	O=C1CC(O)CN1CO	-24.7	-25.3
C=C(O)Oc1ccc(C(C)(C)C)nc1	CC(=O)Oc1ccc(C(C)(C)C)nc1	-24.6	-25.0